Electron affinities of radicals, calculated (gas phase, 298.15 K, from a machine-learned potential, ±0.5 kcal/mol):

| radical | anion | electron affinity (kcal/mol) |
| --- | --- | --- |
| Cc1cnc(C([NH])=O)nc1 | Cc1cnc(C([NH-])=O)nc1 | 65.0 |